## Calculated conformers (isolated molecules, atoms numbered as in the SMILES, hydrogens last, ±0.004 eV)

### CN(Cc1nn[nH]n1)C(=O)[C@H](Cl)N/C=N\O

conformer: shape | ΔE (eV)
1: C1-N2-C3-C4 88°; N2-C3-C4-N5 87°; C1-N2-C9-O10 3°; N2-C9-C11-Cl12 -80°; C9-C11-N13-C14 -170° | 0.000
2: C1-N2-C3-C4 -81°; N2-C3-C4-N5 73°; C1-N2-C9-O10 -173°; N2-C9-C11-Cl12 -76°; C9-C11-N13-C14 -175° | 0.062
3: C1-N2-C3-C4 -67°; N2-C3-C4-N5 -19°; C1-N2-C9-O10 175°; N2-C9-C11-Cl12 -78°; C9-C11-N13-C14 176° | 0.138
4: C1-N2-C3-C4 -73°; N2-C3-C4-N5 -111°; C1-N2-C9-O10 178°; N2-C9-C11-Cl12 -80°; C9-C11-N13-C14 177° | 0.184
5: C1-N2-C3-C4 -86°; N2-C3-C4-N5 -87°; C1-N2-C9-O10 -4°; N2-C9-C11-Cl12 -156°; C9-C11-N13-C14 55° | 0.204

### CN(Cc1nnno1)[C@H]1CS[C@H](S(C)(=O)=O)N[C@@H]1CO

1: C1-N2-C3-C4 -61°; N2-C3-C4-N5 18°; C1-N2-C9-C10 72°; S11-C12-S13-C14 171°; N17-C18-C19-O20 174°; hydrogen bond O20-H···N2 2.00 Å | 0.000
2: C1-N2-C3-C4 -167°; N2-C3-C4-N5 -131°; C1-N2-C9-C10 -53°; S11-C12-S13-C14 -60°; N17-C18-C19-O20 58°; N2 on C9 equatorial; S13 on C12 equatorial; C19 on C18 equatorial | 0.004
3: C1-N2-C3-C4 -71°; N2-C3-C4-N5 115°; C1-N2-C9-C10 -52°; S11-C12-S13-C14 170°; N17-C18-C19-O20 61° | 0.035
4: C1-N2-C3-C4 71°; N2-C3-C4-N5 -83°; C1-N2-C9-C10 -44°; S11-C12-S13-C14 46°; N17-C18-C19-O20 -63° | 0.063
5: C1-N2-C3-C4 -73°; N2-C3-C4-N5 -10°; C1-N2-C9-C10 -51°; S11-C12-S13-C14 169°; N17-C18-C19-O20 -56° | 0.066

### CN(Cc1nnno1)[C@H]1CS[C@@H](S(C)(=O)=O)N[C@@H]1CO

1: C1-N2-C3-C4 71°; N2-C3-C4-N5 -81°; C1-N2-C9-C10 -40°; S11-C12-S13-C14 177°; N17-C18-C19-O20 165°; N2 on C9 equatorial; S13 on C12 axial; C19 on C18 equatorial; hydrogen bond O20-H···N2 1.98 Å | 0.000
2: C1-N2-C3-C4 -74°; N2-C3-C4-N5 -7°; C1-N2-C9-C10 -47°; S11-C12-S13-C14 -180°; N17-C18-C19-O20 -62°; N2 on C9 equatorial; S13 on C12 axial; C19 on C18 equatorial | 0.064
3: C1-N2-C3-C4 77°; N2-C3-C4-N5 19°; C1-N2-C9-C10 76°; S11-C12-S13-C14 -65°; N17-C18-C19-O20 -167°; hydrogen bond O20-H···N2 2.25 Å | 0.097
4: C1-N2-C3-C4 169°; N2-C3-C4-N5 95°; C1-N2-C9-C10 -73°; S11-C12-S13-C14 -45°; N17-C18-C19-O20 -62°; hydrogen bond O20-H···N5 2.11 Å | 0.134
5: C1-N2-C3-C4 -165°; N2-C3-C4-N5 56°; C1-N2-C9-C10 -49°; S11-C12-S13-C14 -63°; N17-C18-C19-O20 -61° | 0.156